Reaction energies, calculated (gas phase, 298.15 K, ±4 kJ/mol)

reaction	ΔH (kJ/mol)	ΔG (kJ/mol)	log10 K
CN(C)c1ccc2ccc(C(C)(C)CCl)nc2c1 + Cl → CN(C)c1ccc2ccc(C(C)(C)C)nc2c1 + ClCl	123.4	119.9	-21.0
CN(C)c1cc2nc(C(C)(C)C)ccc2cc1Cl + Cl → CN(C)c1ccc2ccc(C(C)(C)C)nc2c1 + ClCl	113.4	109.0	-19.1
CN(C)c1cc([N+](=O)[O-])c2ccc(C(C)(C)C)nc2c1 + O → CN(C)c1ccc2ccc(C(C)(C)C)nc2c1 + O[N+](=O)[O-]	116.8	111.9	-19.6
CC + CC(C)c1ccc2ccc(N(C)C)cc2n1 → CN(C)c1ccc2ccc(C(C)(C)C)nc2c1 + C	-16.7	-9.7	1.7
CN(CCl)c1ccc2ccc(C(C)(C)C)nc2c1 + Cl → CN(C)c1ccc2ccc(C(C)(C)C)nc2c1 + ClCl	137.6	134.5	-23.6
CC(C)C + Cc1ccc2ccc(N(C)C)cc2n1 → CN(C)c1ccc2ccc(C(C)(C)C)nc2c1 + C	-15.3	-2.8	0.5
CN(C)c1cc(Cl)c2ccc(C(C)(C)C)nc2c1 + Cl → CN(C)c1ccc2ccc(C(C)(C)C)nc2c1 + ClCl	123.7	122.5	-21.5
CN(C)c1cc2nc(C(C)(C)C)ccc2cc1[N+](=O)[O-] + O → CN(C)c1ccc2ccc(C(C)(C)C)nc2c1 + O[N+](=O)[O-]	103.5	97.8	-17.1
CN(C)c1cc(Cl)c2ccc(C(F)(F)F)cc2n1 + Cl → CN(C)c1ccc2ccc(C(F)(F)F)cc2n1 + ClCl	122.6	120.6	-21.1
CN(CCl)c1ccc2ccc(C(F)(F)F)cc2n1 + Cl → CN(C)c1ccc2ccc(C(F)(F)F)cc2n1 + ClCl	134.4	128.0	-22.4
CN(C)c1ccc2cc(Cl)c(C(F)(F)F)cc2n1 + Cl → CN(C)c1ccc2ccc(C(F)(F)F)cc2n1 + ClCl	108.1	105.0	-18.4
CN(C)c1ccc2ccc(C(F)(F)F)c([N+](=O)[O-])c2n1 + O → CN(C)c1ccc2ccc(C(F)(F)F)cc2n1 + O[N+](=O)[O-]	88.7	83.2	-14.6
CN(C)c1ccc2cc([N+](=O)[O-])c(C(F)(F)F)cc2n1 + O → CN(C)c1ccc2ccc(C(F)(F)F)cc2n1 + O[N+](=O)[O-]	96.5	89.3	-15.6
Cc1ccc2ccc(N(C)C)nc2c1 + FC(F)F → CN(C)c1ccc2ccc(C(F)(F)F)cc2n1 + C	-23.3	-13.9	2.4
CN(C)c1ccc2cc([N+](=O)[O-])c(C(F)(F)F)nc2c1 + O → CN(C)c1ccc2ccc(C(F)(F)F)nc2c1 + O[N+](=O)[O-]	91.7	84.8	-14.8
CN(C)c1ccc2ccc(C(F)(F)F)nc2c1Cl + Cl → CN(C)c1ccc2ccc(C(F)(F)F)nc2c1 + ClCl	97.3	91.8	-16.1
Cc1ccc2ccc(N(C)C)cc2n1 + FC(F)F → CN(C)c1ccc2ccc(C(F)(F)F)nc2c1 + C	-11.1	-1.9	0.3
CN(C)c1cc2nc(C(F)(F)F)ccc2cc1[N+](=O)[O-] + O → CN(C)c1ccc2ccc(C(F)(F)F)nc2c1 + O[N+](=O)[O-]	97.9	90.1	-15.8
CN(C)c1cc2nc(C(F)(F)F)ccc2cc1Cl + Cl → CN(C)c1ccc2ccc(C(F)(F)F)nc2c1 + ClCl	110.3	104.7	-18.3
CN(CCl)c1ccc2ccc(C(F)(F)F)nc2c1 + Cl → CN(C)c1ccc2ccc(C(F)(F)F)nc2c1 + ClCl	135.1	130.8	-22.9
Cc1ccc2ccc(N(C)C)nc2c1 + NC=O → CN(C)c1ccc2ccc(C(N)=O)cc2n1 + C	-35.0	-22.7	4.0
CN(C)c1ccc2ccc(C(=O)O)cc2n1 + N → CN(C)c1ccc2ccc(C(N)=O)cc2n1 + O	-0.9	-1.6	0.3
CN(C)c1ccc2c(Cl)cc(C(N)=O)cc2n1 + Cl → CN(C)c1ccc2ccc(C(N)=O)cc2n1 + ClCl	123.0	120.9	-21.2
CN(C)c1ccc2ccc(C(N)=O)c([N+](=O)[O-])c2n1 + O → CN(C)c1ccc2ccc(C(N)=O)cc2n1 + O[N+](=O)[O-]	104.8	98.5	-17.3
CN(C)c1cc([N+](=O)[O-])c2ccc(C(N)=O)cc2n1 + O → CN(C)c1ccc2ccc(C(N)=O)cc2n1 + O[N+](=O)[O-]	106.9	101.4	-17.8
CN(CCl)c1ccc2ccc(C(N)=O)cc2n1 + Cl → CN(C)c1ccc2ccc(C(N)=O)cc2n1 + ClCl	136.0	130.2	-22.8
CN(C)c1ccc2ccc(C(N)=O)c(Cl)c2n1 + Cl → CN(C)c1ccc2ccc(C(N)=O)cc2n1 + ClCl	108.3	105.2	-18.4